# Conformers, calculated (isolated molecules, atoms numbered as in the SMILES, hydrogens last, ±0.1 kcal/mol)

## CC(C)[C@@H]1O[C@@H]1[N+](=O)[O-]

{"conformer": "1", "shape": "C1-C2-C4-O5 161°; O5-C6-N7-O8 -3°", "delta_e_kcal_per_mol": 0.00}
{"conformer": "2", "shape": "C1-C2-C4-O5 161°; O5-C6-N7-O8 -158°", "delta_e_kcal_per_mol": 3.16}

## CC(C)[C@@H]1O[C@H]1[N+](=O)[O-]

{"conformer": "1", "shape": "C1-C2-C4-O5 -75°; O5-C6-N7-O8 27°", "delta_e_kcal_per_mol": 0.00}
{"conformer": "2", "shape": "C1-C2-C4-O5 44°; O5-C6-N7-O8 -155°", "delta_e_kcal_per_mol": 0.48}

## O=C(Nc1ncsn1)c1ccc2nn[nH]c2c1

{"conformer": "1", "shape": "O1-C2-N3-C4 0°; C2-N3-C4-N5 168°; O1-C2-C9-C10 156°", "delta_e_kcal_per_mol": 0.00}
{"conformer": "2", "shape": "O1-C2-N3-C4 149°; C2-N3-C4-N5 -179°; O1-C2-C9-C10 139°", "delta_e_kcal_per_mol": 0.55}
{"conformer": "3", "shape": "O1-C2-N3-C4 1°; C2-N3-C4-N5 -168°; O1-C2-C9-C10 27°", "delta_e_kcal_per_mol": 0.70}
{"conformer": "4", "shape": "O1-C2-N3-C4 1°; C2-N3-C4-N5 33°; O1-C2-C9-C10 -159°", "delta_e_kcal_per_mol": 0.79}
{"conformer": "5", "shape": "O1-C2-N3-C4 146°; C2-N3-C4-N5 -169°; O1-C2-C9-C10 -34°", "delta_e_kcal_per_mol": 1.00}